Reaction thermochemistry (calculated, gas phase, 298.15 K, ±0.019 to 0.05 eV)

reaction: type; ΔH (eV)
- CC(c1ccc(Cl)c(C=Cc2nnsn2)c1)S(N)(=O)=O + Br -> CC(c1ccc(Cl)c(C(Br)Cc2nnsn2)c1)S(N)(=O)=O: addition of hydrogen bromide to the C=C bond; -0.662
- CC(c1ccc(Cl)c(C=Cc2nnsn2)c1)S(N)(=O)=O + Br -> CC(c1ccc(Cl)c(CC(Br)c2nnsn2)c1)S(N)(=O)=O: addition of hydrogen bromide to the C=C bond; -0.622
- CC(c1ccc(Cl)c(C=Cc2nnsn2)c1)S(N)(=O)=O + ClCl -> CC(c1cc(Cl)c(Cl)c(C=Cc2nnsn2)c1)S(N)(=O)=O + Cl: chlorination of the aromatic ring; -1.143
- CC(c1ccc(Cl)c(C=Cc2nnsn2)c1)S(N)(=O)=O + Cl -> CC(c1ccc(Cl)c(C(Cl)Cc2nnsn2)c1)S(N)(=O)=O: addition of hydrogen chloride to the C=C bond; -0.506
- Oc1cccc(Cl)n1 + ClCl -> Oc1nc(Cl)ccc1Cl + Cl: chlorination of the aromatic ring; -1.131
- Oc1cccc(Cl)n1 + ClCl -> Oc1ccc(Cl)c(Cl)n1 + Cl: chlorination of the aromatic ring; -1.121
- Oc1cccc(Cl)n1 + O[N+](=O)[O-] -> O=[N+]([O-])c1cc(O)nc(Cl)c1 + O: nitration of the aromatic ring with nitric acid; -1.139
- Oc1cccc(Cl)n1 + O[N+](=O)[O-] -> O=[N+]([O-])c1ccc(O)nc1Cl + O: nitration of the aromatic ring with nitric acid; -0.957
- NC(O)(Br)CCl + ClCl -> NC(O)(Br)C(Cl)Cl + Cl: chlorination of a saturated carbon; -1.032
- NC(O)(Br)CCl + N -> NC(N)(O)CCl + Br: exchange of bromine for amino; -0.051
- NC(O)(Br)CCl + C -> CCCl + NC(O)Br: exchange of groups with methane; 0.226
- NC(O)(Br)CCl -> NC(O)=CCl + Br: loss of hydrogen bromide; 0.709